Computed tautomers (isolated molecules, 298.15 K, ±2 kJ/mol)

tautomer A,tautomer B,ΔH (A to B) (kJ/mol),ΔG (A to B) (kJ/mol)
CC(=O)NCOC(=O)C(N)C(=O)O,C=C(O)NCOC(=O)C(N)C(=O)O,106,109
CC(=O)NCOC(=O)C(N)C(=O)O,C=C(O)NCOC(=O)C(=N)C(O)O,187,189
CC(=O)NCOC(=O)C(N)C(=O)O,CC(O)=NCOC(=O)C(N)C(=O)O,62,63
CC(=O)NCOC(=O)C(N)C(=O)O,CC(=O)NCOC(O)=C(N)C(=O)O,45,49
CC(=O)NCOC(=O)C(N)C(C)=O,C=C(O)NCOC(O)=C(N)C(=C)O,232,240
CC(=O)NCOC(=O)C(N)C(C)=O,CC(=O)NCOC(O)C(=N)C(C)=O,78,80
CC(=O)NCOC(=O)C(N)C(C)=O,C=C(O)C(N)=C(O)OCNC(C)=O,130,136
CC(=O)NCOC(=O)C(N)C(C)=O,C=C(O)NCOC(=O)C(N)C(C)=O,104,106
CC(=O)NCOC(=O)C(N)C(F)(F)F,C=C(O)NCOC(O)C(=N)C(F)(F)F,209,214
CC(=O)NCOC(=O)C(N)C(F)(F)F,CC(O)=NCOC(=O)C(N)C(F)(F)F,64,67
CC(=O)NCOC(=O)C(N)C(F)(F)F,CC(O)=NCOC(O)C(=N)C(F)(F)F,162,165
CC(=O)NCOC(=O)C(N)C(F)(F)F,C=C(O)NCOC(=O)C(N)C(F)(F)F,107,110
CC(=O)NCOC(=O)C(N)C(N)=O,C=C(O)NCOC(=O)C(N)C(N)=O,104,104
CC(=O)NCOC(=O)C(N)C(N)=O,CC(=O)NCOC(O)C(=N)C(=N)O,149,151
CC(=O)NCOC(=O)C(N)C(N)=O,C=C(O)NCOC(O)C(=N)C(=N)O,226,231
CC(=O)NCOC(=O)C(N)C(N)=O,C=C(O)NCOC(O)=C(N)C(N)=O,154,155
CC(=O)NCOC(=O)C(N)C1CC1,C=C(O)NCOC(O)=C(N)C1CC1,190,195
CC(=O)NCOC(=O)C(N)C1CC1,C=C(O)NCOC(=O)C(N)C1CC1,102,108
CC(=O)NCOC(=O)C(N)C1CC1,CC(O)=NCOC(O)C(N)=C1CC1,183,189
CC(=O)NCOC(=O)C(N)C1CC1,CC(O)=NCOC(=O)C(N)C1CC1,54,59
CC(=O)NCOC(=O)C(N)CO,C=C(O)NCOC(O)C(N)=CO,190,194
CC(=O)NCOC(=O)C(N)CO,CC(=O)NCOC(O)C(N)C=O,56,59
CC(=O)NCOC(=O)C(N)CO,CC(O)=NCOC(O)C(N)C=O,124,124
CC(=O)NCOC(=O)C(N)CO,CC(O)=NCOC(=O)C(N)CO,62,66
CC(=O)NCOC(=O)C(N)Cc1ccccc1,CC(=O)NCOC(O)C(N)=Cc1ccccc1,93,93
CC(=O)NCOC(=O)C(N)Cc1ccccc1,C=C(O)NCOC(O)=C(N)Cc1ccccc1,208,210
CC(=O)NCOC(=O)C(N)Cc1ccccc1,CC(=O)NCOC(O)=C(N)Cc1ccccc1,96,95
CC(=O)NCOC(=O)C(N)Cc1ccccc1,C=C(O)NCOC(O)C(N)=Cc1ccccc1,181,185
CC(=O)NCOC(=O)C(N)Cl,C=C(O)NCOC(O)C(=N)Cl,187,191
CC(=O)NCOC(=O)C(N)Cl,C=C(O)NCOC(=O)C(N)Cl,101,104
CC(=O)NCOC(=O)C(N)Cl,CC(O)=NCOC(O)C(=N)Cl,138,140
CC(=O)NCOC(=O)C(N)Cl,CC(O)=NCOC(O)=C(N)Cl,179,182